Tautomeric equilibria (computed, isolated molecules, 298.15 K, ±0.4 kcal/mol)

{"tautomer_a": "CSCN(C)C(=O)CCl", "tautomer_b": "CSCN(C)C(O)=CCl", "delta_h_a_to_b_kcal_per_mol": 19.5, "delta_g_a_to_b_kcal_per_mol": 20.1, "b_at_equilibrium": "<1"}